# Calculated bond dissociation enthalpies (gas phase, 298.15 K, from a machine-learned potential, ±0.02 eV)

## C[Si](C)(C)C(=N)CS

| bond | radicals formed | bond dissociation enthalpy (eV) |
| --- | --- | --- |
| C-Si | [CH3] + C[Si](C)C(=N)CS | 3.945 |
| C-Si | C[Si](C)C + N=[C]CS | 3.742 |
| C-C | C[Si](C)(C)[C]=N + [CH2]S | 3.247 |
| C-S | [CH2]C(=N)[Si](C)(C)C + [SH] | 2.834 |
| C-H | [CH2][Si](C)(C)C(=N)CS + [H] | 4.380 |
| N-H | C[Si](C)(C)C(=[N])CS + [H] | 3.646 |
| C-H | C[Si](C)(C)C(=N)[CH]S + [H] | 3.645 |
| S-H | C[Si](C)(C)C(=N)C[S] + [H] | 3.791 |

## C[Si](C)(C)CC(=N)B(O)O

| bond | radicals formed | bond dissociation enthalpy (eV) |
| --- | --- | --- |
| C-Si | [CH3] + C[Si](C)CC(=N)B(O)O | 4.055 |
| C-Si | C[Si](C)C + [CH2]C(=N)B(O)O | 3.587 |
| C-C | [CH2][Si](C)(C)C + N=[C]B(O)O | 3.737 |
| C-B | C[Si](C)(C)C[C]=N + O[B]O | 4.390 |
| B-O | C[Si](C)(C)CC(=N)[B]O + [OH] | 6.614 |
| C-H | [CH2][Si](C)(C)CC(=N)B(O)O + [H] | 4.394 |
| C-H | C[Si](C)(C)[CH]C(=N)B(O)O + [H] | 4.001 |
| N-H | C[Si](C)(C)CC(=[N])B(O)O + [H] | 3.856 |
| O-H | C[Si](C)(C)CC(=N)B([O])O + [H] | 4.816 |

## Cc1ccc(C(=N)COC(F)(F)F)cc1

| bond | radicals formed | bond dissociation enthalpy (eV) |
| --- | --- | --- |
| C-C | [CH3] + N=C(COC(F)(F)F)c1cc[c]cc1 | 4.503 |
| C-C | Cc1cc[c]cc1 + N=[C]COC(F)(F)F | 4.591 |
| C-C | Cc1ccc([C]=N)cc1 + [CH2]OC(F)(F)F | 3.807 |
| C-O | [CH2]C(=N)c1ccc(C)cc1 + [O]C(F)(F)F | 3.857 |
| C-O | Cc1ccc(C(=N)C[O])cc1 + F[C](F)F | 4.503 |
| C-F | Cc1ccc(C(=N)CO[C](F)F)cc1 + [F] | 5.557 |
| C-H | [CH2]c1ccc(C(=N)COC(F)(F)F)cc1 + [H] | 3.850 |
| C-H | Cc1[c]cc(C(=N)COC(F)(F)F)cc1 + [H] | 4.896 |
| C-H | Cc1c[c]c(C(=N)COC(F)(F)F)cc1 + [H] | 4.814 |
| N-H | Cc1ccc(C(=[N])COC(F)(F)F)cc1 + [H] | 4.080 |
| C-H | Cc1ccc(C(=N)[CH]OC(F)(F)F)cc1 + [H] | 3.894 |

## Cc1ccc(C(=N)CP(C)C)cc1

| bond | radicals formed | bond dissociation enthalpy (eV) |
| --- | --- | --- |
| C-C | [CH3] + CP(C)CC(=N)c1cc[c]cc1 | 4.494 |
| C-C | Cc1cc[c]cc1 + CP(C)C[C]=N | 4.428 |
| C-C | Cc1ccc([C]=N)cc1 + [CH2]P(C)C | 3.612 |
| C-P | [CH2]C(=N)c1ccc(C)cc1 + C[P]C | 2.810 |
| C-P | C[P]CC(=N)c1ccc(C)cc1 + [CH3] | 3.188 |
| C-H | [CH2]c1ccc(C(=N)CP(C)C)cc1 + [H] | 3.878 |
| C-H | Cc1[c]cc(C(=N)CP(C)C)cc1 + [H] | 4.881 |
| C-H | Cc1c[c]c(C(=N)CP(C)C)cc1 + [H] | 4.853 |
| N-H | Cc1ccc(C(=[N])CP(C)C)cc1 + [H] | 3.945 |
| C-H | Cc1ccc(C(=N)[CH]P(C)C)cc1 + [H] | 3.811 |
| C-H | [CH2]P(C)CC(=N)c1ccc(C)cc1 + [H] | 4.218 |